**Reaction energies (computed, gas phase, 298.15 K, machine-learned potential, ±3 kJ/mol)**

| reaction | type | heat of reaction (kJ/mol) | Gibbs energy of reaction (kJ/mol) |
| --- | --- | --- | --- |
| NN=CC=Cc1cccs1 + Br (hydrogen bromide) → NN=CC(Br)Cc1cccs1 | addition of hydrogen bromide to the C=C bond | -36.9 | 8.4 |
| NN=CC=Cc1cccs1 + O (water) → NN=CC(O)Cc1cccs1 | addition of water to the C=C bond | -16.2 | 33.1 |
| BrC1C=C(c2ccncc2)C1 + ClCl (chlorine) → ClC1C(c2ccncc2)=CC1Br + Cl (hydrogen chloride) | chlorination of a saturated carbon | -125.4 | -122.8 |
| BrC1C=C(c2ccncc2)C1 + Cl (hydrogen chloride) → ClC1C(Br)CC1c1ccncc1 | addition of hydrogen chloride to the C=C bond | -64.0 | -17.3 |